**Geometry, calculated (gas phase, Å, at the energy minimum)**

30
C9H16N2O3
H 1.473 2.969 -1.498
C 2.266 0.045 0.136
O 2.354 0.647 -2.247
H -0.393 -2.677 0.816
H -4.035 -0.597 2.188
C -2.073 -0.660 1.391
O 0.531 -1.349 -1.877
H -2.176 0.572 -0.219
C 0.406 -1.514 -0.668
N -0.142 -2.637 -0.157
C -3.550 -0.940 1.277
C 1.381 2.236 -0.698
H 1.594 2.745 0.247
H 2.940 -0.780 -0.099
H 0.838 -1.003 1.333
C -0.027 1.662 -0.665
H 1.686 -0.058 -2.281
H 0.018 1.157 1.419
N -1.559 0.188 0.474
H -0.244 1.171 -1.617
H 2.602 0.468 1.086
H 3.410 1.567 -0.813
C 2.413 1.135 -0.924
C 0.845 -0.498 0.369
H -3.696 -2.015 1.208
C -0.177 0.655 0.466
H -4.015 -0.456 0.420
H -0.523 -3.308 -0.800
O -1.386 -1.185 2.259
H -0.760 2.460 -0.527

Structure: CC(=O)N[C@@H]1CC[C@H](O)C[C@@H]1C(N)=O

30
C9H16N2O3
H 3.100 -1.783 -1.303
H -3.684 2.174 1.446
H -4.001 2.434 -0.263
H -0.681 -1.667 -1.365
N -1.559 0.433 0.010
H -0.739 -0.249 -2.411
N 0.590 1.670 1.988
C 2.068 -1.657 -0.963
O 1.075 -0.254 3.069
H -4.048 0.787 0.402
H 0.104 2.133 1.232
H 0.656 2.152 2.867
C -0.174 -0.732 -1.613
H -2.186 -0.351 0.059
O -1.380 2.685 0.103
C -2.072 1.674 0.167
H 0.154 -1.404 1.022
C 0.750 0.326 2.045
O 1.495 -2.933 -0.690
C 2.054 -0.767 0.271
H 1.220 -1.726 -2.926
H 2.602 -1.238 1.089
C 1.243 -1.042 -2.078
C -3.549 1.752 0.453
C -0.181 0.175 -0.384
H 2.570 0.169 0.036
H 1.965 -3.322 0.050
H 1.735 -0.124 -2.407
C 0.629 -0.460 0.747
H 0.243 1.144 -0.651

Structure: CC(=O)N[C@@H]1CC[C@H](O)C[C@H]1C(N)=O

33
C11H19NOS
H 1.237 -0.548 -2.932
H 0.921 1.793 0.434
H 1.951 -1.612 -0.759
H -3.602 0.018 0.920
C 2.864 -1.671 3.362
C -3.096 0.785 0.354
H 3.828 -2.046 3.021
H -0.128 -1.180 -2.038
C 0.655 -0.417 -2.020
H 2.493 -2.348 4.126
H -2.937 1.712 0.886
C 1.538 -0.604 -0.789
H 2.378 0.098 -0.833
S -0.897 1.311 -3.556
H 0.820 1.711 -2.058
C 0.757 -0.342 0.495
C -2.033 0.367 -0.624
H -4.044 0.166 -1.561
H -1.850 0.390 -3.377
O 1.444 -2.724 1.751
H -1.881 -0.701 -0.707
C 1.905 -1.687 2.196
C -3.358 0.874 -1.122
H -0.018 -1.104 0.592
H 2.058 0.344 2.031
C 0.123 1.041 0.469
H -3.369 1.856 -1.571
N 1.597 -0.473 1.671
C -0.797 1.228 -0.746
H -0.444 1.205 1.386
H 3.000 -0.679 3.788
H -1.130 2.269 -0.765
C 0.016 0.968 -2.024

Structure: CC(=O)N[C@@H]1CC[C@@H](S)[C@@H](C2CC2)C1

33
C11H19NOS
H -1.040 0.192 -0.965
C -0.389 -0.978 0.728
H 1.776 1.933 -1.736
H 0.033 4.618 -2.905
C 1.710 -0.066 1.796
H 0.494 -0.641 -1.210
C -1.166 -2.194 0.290
H 2.481 1.740 0.899
C 0.653 1.183 -0.094
C -0.103 -0.082 -0.480
H 0.048 -3.296 2.440
H 1.540 -1.918 0.724
H -3.008 -2.588 -0.899
H -2.391 -2.324 2.130
H -2.347 -3.869 1.167
H 1.383 3.516 -3.251
H -1.003 -0.417 1.444
C 1.963 0.831 0.591
H -3.048 -1.052 0.077
H 1.133 0.485 2.544
H 2.655 -0.345 2.264
H 0.028 1.764 0.588
H -0.245 3.168 -3.860
S 0.749 -2.281 2.954
C -2.224 -2.796 1.174
C -2.617 -2.033 -0.060
O -1.169 2.921 -1.272
C 0.320 3.577 -3.025
N 0.906 2.030 -1.245
C 0.934 -1.325 1.415
H 2.611 0.310 -0.123
H -0.604 -2.887 -0.328
C -0.062 2.824 -1.774

Structure: CC(=O)N[C@@H]1CC[C@@H](S)[C@H](C2CC2)C1